Conformers (computed, isolated molecules, atoms numbered as in the SMILES, hydrogens last, ±0.004 eV)

**C1C[C@H]2CCNC[C@]23CCS[C@@H]3CCN1**

| conformer | shape | energy above the lowest (eV) |
| --- | --- | --- |
| 1 | C2 on C3 axial; C9 on C8 axial; C12 on C8 equatorial | 0.000 |
| 2 | C2 on C3 axial; C9 on C8 axial; C12 on C8 equatorial | 0.127 |
| 3 | differs in other angles | 0.194 |
| 4 | C2 on C3 equatorial; C9 on C8 equatorial; C12 on C8 axial | 0.300 |

**C1C[C@H]2CCNC[C@@]23CCS[C@H]3CCN1**

| conformer | shape | energy above the lowest (eV) |
| --- | --- | --- |
| 1 | C2 on C3 equatorial; C9 on C8 axial; C12 on C8 equatorial | 0.000 |
| 2 | C2 on C3 equatorial; C9 on C8 axial; C12 on C8 equatorial | 0.087 |
| 3 | differs in other angles | 0.317 |
| 4 | differs in other angles | 0.326 |

**C1C[C@H]2CCNC[C@@]23CCS[C@@H]3CCN1**

| conformer | shape | energy above the lowest (eV) |
| --- | --- | --- |
| 1 | C2 on C3 equatorial; C9 on C8 axial; C12 on C8 equatorial | 0.000 |
| 2 | C2 on C3 equatorial; C9 on C8 axial; C12 on C8 equatorial | 0.057 |
| 3 | C2 on C3 equatorial; C9 on C8 axial; C12 on C8 equatorial | 0.086 |
| 4 | C2 on C3 equatorial; C9 on C8 axial; C12 on C8 equatorial | 0.107 |
| 5 | C2 on C3 equatorial; C9 on C8 axial; C12 on C8 equatorial | 0.129 |

**COC(=O)c1c(NCCl)ccc2ncoc12**

| conformer | shape | energy above the lowest (eV) |
| --- | --- | --- |
| 1 | C1-O2-C3-O4 0°; O2-C3-C5-C6 178°; C5-C6-N7-C8 173°; C6-N7-C8-Cl9 -71°; hydrogen bond N7-H···O4 1.84 Å | 0.000 |
| 2 | C1-O2-C3-O4 0°; O2-C3-C5-C6 19°; C5-C6-N7-C8 -176°; C6-N7-C8-Cl9 71° | 0.167 |

**COC(=O)[C@H](Cc1ccc(Cl)cc1)OC(C)=O**

| conformer | shape | energy above the lowest (eV) |
| --- | --- | --- |
| 1 | C1-O2-C3-O4 0°; O2-C3-C5-C6 109°; C3-C5-C6-C7 -57°; C5-C6-C7-C8 -85°; C3-C5-O14-C15 -70° | 0.000 |
| 2 | C1-O2-C3-O4 1°; O2-C3-C5-C6 -79°; C3-C5-C6-C7 176°; C5-C6-C7-C8 90°; C3-C5-O14-C15 -68° | 0.003 |
| 3 | C1-O2-C3-O4 -1°; O2-C3-C5-C6 -98°; C3-C5-C6-C7 56°; C5-C6-C7-C8 81°; C3-C5-O14-C15 -61° | 0.011 |
| 4 | C1-O2-C3-O4 -3°; O2-C3-C5-C6 104°; C3-C5-C6-C7 172°; C5-C6-C7-C8 -83°; C3-C5-O14-C15 -69° | 0.027 |